Geometry of O=C(N[C@@H](S)Cl)c1ccccc1, C8H8ClNOS (computed, gas phase, Å, at the energy minimum)

Rotational constants (GHz): 1.587, 0.333, 0.303

20
C8H8ClNOS
O -0.7909 2.1089 -0.4141
C -0.4840 1.0572 0.1099
N -0.8330 0.7666 1.4111
C -1.4555 1.7465 2.2174
S -2.4845 1.0120 3.5097
Cl -0.2589 2.7729 3.0960
C 0.2670 -0.0111 -0.6119
C 0.2588 -1.3482 -0.2146
C 0.9711 -2.2944 -0.9421
C 1.6965 -1.9077 -2.0633
C 1.7025 -0.5746 -2.4640
C 0.9849 0.3702 -1.7447
H -0.3727 0.0106 1.8892
H -2.0080 2.4240 1.5787
H -3.2971 0.3778 2.6534
H -0.3261 -1.6685 0.6371
H 0.9526 -3.3313 -0.6394
H 2.2492 -2.6444 -2.6284
H 2.2634 -0.2751 -3.3375
H 0.9647 1.4084 -2.0425